**Isomers, calculated (gas phase, 298.15 K, from a machine-learned potential, ±0.3 kcal/mol)**

**C11H16N8S**

isomer: enthalpy above the lowest of these (kcal/mol)
- CS[C@@H]1CNCC[C@@H]1CNc1nnc2nnncc2n1: 0.0
- CS[C@@H]1CNCC[C@H]1CNc1nnc2nnncc2n1: 0.0

**C14H17N5O4S**

- CCO[C@@H]1CNc2cc(NS(=O)(=O)[C@@H]3COc4n[nH]nc43)ccc21: 0.0
- CCO[C@@H]1CNc2cc(NS(=O)(=O)[C@H]3COc4n[nH]nc43)ccc21: 0.6

**C9H17NO**

- C=CCN(C)C(=O)CC(C)C: 0.0
- CCCN(C)C(=O)CC1CC1: 8.6